Isomers (calculated, isolated molecules, 298.15 K):

C7H10N2O2 (±0.5 kcal/mol)

| isomer | ΔH relative to the lowest isomer listed (kcal/mol) |
| --- | --- |
| CC(=O)NCCc1ncco1 | 0.0 |
| CCOc1[nH]ccc1C(N)=O | 3.3 |
| CC(=O)CCOc1cnc[nH]1 | 17.8 |

C5H9FN2O2 (±0.2 kcal/mol)

| isomer | ΔH relative to the lowest isomer listed (kcal/mol) |
| --- | --- |
| O=[N+]([O-])[C@@H]1CCC[C@H](F)N1 | 0.0 |
| O=[N+]([O-])[C@@H]1CCC[C@@H](F)N1 | 1.4 |

C9H19P (±0.2 kcal/mol)

| isomer | ΔH relative to the lowest isomer listed (kcal/mol) |
| --- | --- |
| CP(C)C/C=C\C(C)(C)C | 4.6 |
| CP(C)C/C=C/C(C)(C)C | 0.0 |

C19H30O (±0.3 kcal/mol)

| isomer | ΔH relative to the lowest isomer listed (kcal/mol) |
| --- | --- |
| CC[C@@H]1CC[C@H]([C@@H](O)c2ccccc2)[C@@H](C(C)(C)C)C1 | 0.0 |
| CC[C@@H]1CC[C@@H]([C@H](O)c2ccccc2)[C@@H](C(C)(C)C)C1 | 2.2 |
| CC[C@@H]1CC[C@@H]([C@@H](O)c2ccccc2)[C@@H](C(C)(C)C)C1 | 2.5 |

C11H15BrF3NO2SSi (±0.3 kcal/mol)

| isomer | ΔH relative to the lowest isomer listed (kcal/mol) |
| --- | --- |
| C#C[C@@H]1CS[C@@H](/C=N\O)[C@]1(OC(F)(F)F)[Si](C)(C)CBr | 0.3 |
| C#C[C@@H]1CS[C@@H](/C=N\O)[C@@]1(OC(F)(F)F)[Si](C)(C)CBr | 1.4 |
| C#C[C@@H]1CS[C@@H](/C=N/O)[C@]1(OC(F)(F)F)[Si](C)(C)CBr | 0.0 |
| C#C[C@@H]1CS[C@H](/C=N/O)[C@@]1(OC(F)(F)F)[Si](C)(C)CBr | 2.2 |

C6H12Si (±0.17 kcal/mol)

| isomer | ΔH relative to the lowest isomer listed (kcal/mol) |
| --- | --- |
| [SiH3]C/C=C\C1CC1 | 0.0 |
| [SiH3]C/C=C/C1CC1 | 0.6 |

C8H8N2O2 (±0.2 kcal/mol)

| isomer | ΔH relative to the lowest isomer listed (kcal/mol) |
| --- | --- |
| CC#C/C=N/OC(=O)CCC#N | 0.2 |
| CC#C/C=N\OC(=O)CCC#N | 0.0 |

C15H21NO3S (±0.3 kcal/mol)

| isomer | ΔH relative to the lowest isomer listed (kcal/mol) |
| --- | --- |
| C[C@@H](C(=O)O[C@@H]1CCC[C@@H]2CSCC[C@@H]21)c1cnco1 | 1.9 |
| C[C@@H](C(=O)O[C@@H]1CCC[C@@H]2CSCC[C@H]21)c1cnco1 | 0.0 |
| C[C@@H](C(=O)O[C@H]1CCC[C@@H]2CSCC[C@@H]21)c1cnco1 | 2.2 |
| C[C@@H](C(=O)O[C@@H]1CCC[C@H]2CSCC[C@@H]21)c1cnco1 | 5.1 |